## Enthalpies of homolysis (calculated, isolated molecules, 298.15 K, from a machine-learned potential, ±2 kJ/mol)

### C=CC1CC(C(C)=O)OC1=O

| bond | radicals formed | enthalpy of homolysis (kJ/mol) |
| --- | --- | --- |
| C-H | [CH]=CC1CC(C(C)=O)OC1=O + [H] (hydrogen atom) | 465.2 |
| C-H | C=[C]C1CC(C(C)=O)OC1=O + [H] (hydrogen atom) | 455.5 |
| C-H | C=CC1[CH]C(C(C)=O)OC1=O + [H] (hydrogen atom) | 418.6 |
| C-H | [CH2]C(=O)C1CC(C=C)C(=O)O1 + [H] (hydrogen atom) | 400.1 |
| C-C | [CH]=C (vinyl radical) + CC(=O)C1C[CH]C(=O)O1 | 397.0 |
| C-C | C=CC1CC([C]=O)OC1=O + [CH3] (methyl radical) | 364.1 |
| C-H | C=CC1C[C](C(C)=O)OC1=O + [H] (hydrogen atom) | 358.8 |
| C-C | C=CC1C[CH]OC1=O + C[C]=O (acetyl radical) | 337.7 |
| C-H | C=C[C]1CC(C(C)=O)OC1=O + [H] (hydrogen atom) | 332.9 |

### C=CC1CC(C(N)=O)C(=O)O1

| bond | radicals formed | enthalpy of homolysis (kJ/mol) |
| --- | --- | --- |
| N-H | C=CC1CC(C([NH])=O)C(=O)O1 + [H] (hydrogen atom) | 480.8 |
| C-H | [CH]=CC1CC(C(N)=O)C(=O)O1 + [H] (hydrogen atom) | 468.2 |
| C-H | C=[C]C1CC(C(N)=O)C(=O)O1 + [H] (hydrogen atom) | 458.9 |
| C-N | C=CC1CC([C]=O)C(=O)O1 + [NH2] (amino radical) | 436.9 |
| C-H | C=CC1[CH]C(C(N)=O)C(=O)O1 + [H] (hydrogen atom) | 420.6 |
| C-C | [CH]=C (vinyl radical) + NC(=O)C1C[CH]OC1=O | 418.6 |
| C-H | C=CC1C[C](C(N)=O)C(=O)O1 + [H] (hydrogen atom) | 376.5 |
| C-C | C=CC1C[CH]C(=O)O1 + N[C]=O | 353.8 |
| C-H | C=C[C]1CC(C(N)=O)C(=O)O1 + [H] (hydrogen atom) | 345.9 |

### C=CC1CC(C(N)=O)OC1=O

| bond | radicals formed | enthalpy of homolysis (kJ/mol) |
| --- | --- | --- |
| N-H | C=CC1CC(C([NH])=O)OC1=O + [H] (hydrogen atom) | 485.7 |
| C-H | [CH]=CC1CC(C(N)=O)OC1=O + [H] (hydrogen atom) | 465.9 |
| C-H | C=[C]C1CC(C(N)=O)OC1=O + [H] (hydrogen atom) | 456.7 |
| C-N | C=CC1CC([C]=O)OC1=O + [NH2] (amino radical) | 432.8 |
| C-H | C=CC1[CH]C(C(N)=O)OC1=O + [H] (hydrogen atom) | 416.9 |
| C-C | [CH]=C (vinyl radical) + NC(=O)C1C[CH]C(=O)O1 | 396.2 |
| C-H | C=CC1C[C](C(N)=O)OC1=O + [H] (hydrogen atom) | 380.9 |
| C-C | C=CC1C[CH]OC1=O + N[C]=O | 363.1 |
| C-H | C=C[C]1CC(C(N)=O)OC1=O + [H] (hydrogen atom) | 332.4 |

### C=CC1CC(C)C(=O)O1

| bond | radicals formed | enthalpy of homolysis (kJ/mol) |
| --- | --- | --- |
| C-H | [CH]=CC1CC(C)C(=O)O1 + [H] (hydrogen atom) | 467.1 |
| C-H | C=[C]C1CC(C)C(=O)O1 + [H] (hydrogen atom) | 457.7 |
| C-H | [CH2]C1CC(C=C)OC1=O + [H] (hydrogen atom) | 428.0 |
| C-H | C=CC1[CH]C(C)C(=O)O1 + [H] (hydrogen atom) | 418.4 |
| C-C | [CH]=C (vinyl radical) + CC1C[CH]OC1=O | 415.9 |
| C-H | C=CC1C[C](C)C(=O)O1 + [H] (hydrogen atom) | 381.7 |
| C-C | C=CC1C[CH]C(=O)O1 + [CH3] (methyl radical) | 358.3 |
| C-H | C=C[C]1CC(C)C(=O)O1 + [H] (hydrogen atom) | 343.6 |

### C=CC1CC(C2CC2)C(=O)O1

| bond | radicals formed | enthalpy of homolysis (kJ/mol) |
| --- | --- | --- |
| C-H | [CH]=CC1CC(C2CC2)C(=O)O1 + [H] (hydrogen atom) | 467.7 |
| C-H | C=[C]C1CC(C2CC2)C(=O)O1 + [H] (hydrogen atom) | 457.7 |
| C-H | C=CC1CC(C2[CH]C2)C(=O)O1 + [H] (hydrogen atom) | 455.8 |
| C-H | C=CC1CC([C]2CC2)C(=O)O1 + [H] (hydrogen atom) | 442.3 |
| C-H | C=CC1[CH]C(C2CC2)C(=O)O1 + [H] (hydrogen atom) | 418.8 |
| C-C | [CH]=C (vinyl radical) + O=C1O[CH]CC1C1CC1 | 416.1 |
| C-C | C=CC1C[CH]C(=O)O1 + [CH]1CC1 | 392.3 |
| C-H | C=CC1C[C](C2CC2)C(=O)O1 + [H] (hydrogen atom) | 368.4 |
| C-H | C=C[C]1CC(C2CC2)C(=O)O1 + [H] (hydrogen atom) | 343.6 |

### C=CC1CC(C2CC2)OC1=O

| bond | radicals formed | enthalpy of homolysis (kJ/mol) |
| --- | --- | --- |
| C-H | [CH]=CC1CC(C2CC2)OC1=O + [H] (hydrogen atom) | 464.4 |
| C-H | C=CC1CC(C2[CH]C2)OC1=O + [H] (hydrogen atom) | 458.7 |
| C-H | C=[C]C1CC(C2CC2)OC1=O + [H] (hydrogen atom) | 454.3 |
| C-H | C=CC1CC([C]2CC2)OC1=O + [H] (hydrogen atom) | 450.9 |
| C-H | C=CC1[CH]C(C2CC2)OC1=O + [H] (hydrogen atom) | 417.9 |
| C-C | C=CC1C[CH]OC1=O + [CH]1CC1 | 414.2 |
| C-C | [CH]=C (vinyl radical) + O=C1[CH]CC(C2CC2)O1 | 398.6 |
| C-H | C=CC1C[C](C2CC2)OC1=O + [H] (hydrogen atom) | 396.8 |
| C-H | C=C[C]1CC(C2CC2)OC1=O + [H] (hydrogen atom) | 334.5 |

### C=CC1CC(C=O)C(=O)O1

| bond | radicals formed | enthalpy of homolysis (kJ/mol) |
| --- | --- | --- |
| C-H | [CH]=CC1CC(C=O)C(=O)O1 + [H] (hydrogen atom) | 468.4 |
| C-H | C=[C]C1CC(C=O)C(=O)O1 + [H] (hydrogen atom) | 458.7 |
| C-H | C=CC1[CH]C(C=O)C(=O)O1 + [H] (hydrogen atom) | 420.9 |
| C-C | [CH]=C (vinyl radical) + O=CC1C[CH]OC1=O | 417.9 |
| C-H | C=CC1CC([C]=O)C(=O)O1 + [H] (hydrogen atom) | 384.3 |
| C-H | C=CC1C[C](C=O)C(=O)O1 + [H] (hydrogen atom) | 369.9 |
| C-H | C=C[C]1CC(C=O)C(=O)O1 + [H] (hydrogen atom) | 345.1 |
| C-C | C=CC1C[CH]C(=O)O1 + [CH]=O (formyl radical) | 324.6 |

### C=CC1CC(C=O)OC1=O

| bond | radicals formed | enthalpy of homolysis (kJ/mol) |
| --- | --- | --- |
| C-H | [CH]=CC1CC(C=O)OC1=O + [H] (hydrogen atom) | 468.7 |
| C-H | C=[C]C1CC(C=O)OC1=O + [H] (hydrogen atom) | 454.6 |
| C-H | C=CC1[CH]C(C=O)OC1=O + [H] (hydrogen atom) | 415.6 |
| C-C | [CH]=C (vinyl radical) + O=CC1C[CH]C(=O)O1 | 397.0 |
| C-H | C=CC1CC([C]=O)OC1=O + [H] (hydrogen atom) | 379.4 |
| C-H | C=CC1C[C](C=O)OC1=O + [H] (hydrogen atom) | 351.0 |
| C-H | C=C[C]1CC(C=O)OC1=O + [H] (hydrogen atom) | 335.0 |
| C-C | C=CC1C[CH]OC1=O + [CH]=O (formyl radical) | 333.0 |